**Bond lengths and angles of O[C@@H](c1ccc2nccnc2c1)c1nccnn1, calculated (gas phase, atoms numbered as in the SMILES, hydrogens last)**

| bond | length (Å) |
| --- | --- |
| O1-C2 | 1.403 |
| C2-C3 | 1.517 |
| C3:C4 | 1.417 |
| C4:C5 | 1.369 |
| C5:C6 | 1.414 |
| C6:N7 | 1.362 |
| N7:C8 | 1.311 |
| C8:C9 | 1.417 |
| C9:N10 | 1.311 |
| N10:C11 | 1.363 |
| C11:C12 | 1.414 |
| C2-C13 | 1.514 |
| C13:N14 | 1.343 |
| N14:C15 | 1.318 |
| C15:C16 | 1.399 |
| C16:N17 | 1.322 |
| N17:N18 | 1.335 |
| C12:C3 | 1.371 |
| N18:C13 | 1.324 |
| C11:C6 | 1.415 |

| angle | value (degrees) |
| --- | --- |
| O1-C2-C3 | 111.9 |
| O1-C2-C13 | 111.1 |
| C3-C2-C13 | 108.8 |
| C2-C3-C4 | 119.2 |
| C2-C3-C12 | 120.6 |
| C4-C3-C12 | 120.2 |
| C3-C4-C5 | 120.7 |
| C4-C5-C6 | 120.0 |
| C5-C6-N7 | 119.2 |
| C5-C6-C11 | 119.4 |
| N7-C6-C11 | 121.4 |
| C6-N7-C8 | 115.9 |
| N7-C8-C9 | 122.7 |
| C8-C9-N10 | 122.8 |